Conformers (computed, isolated molecules, atoms numbered as in the SMILES, hydrogens last, ±0.4 kJ/mol)

**OCC/C=N\Cc1ccncc1**

| conformer | shape | relative energy (kJ/mol) |
| --- | --- | --- |
| 1 | H13-O1-C2-C3 -71°; O1-C2-C3-C4 67°; C2-C3-C4-N5 -94°; C4-N5-C6-C7 125°; N5-C6-C7-C8 -127° | 0.00 |
| 2 | H13-O1-C2-C3 -69°; O1-C2-C3-C4 64°; C2-C3-C4-N5 -101°; C4-N5-C6-C7 163°; N5-C6-C7-C8 -162° | 2.38 |
| 3 | H13-O1-C2-C3 -68°; O1-C2-C3-C4 64°; C2-C3-C4-N5 -102°; C4-N5-C6-C7 -84°; N5-C6-C7-C8 -37° | 3.55 |
| 4 | H13-O1-C2-C3 55°; O1-C2-C3-C4 57°; C2-C3-C4-N5 -130°; C4-N5-C6-C7 77°; N5-C6-C7-C8 -152° | 3.61 |
| 5 | H13-O1-C2-C3 -173°; O1-C2-C3-C4 68°; C2-C3-C4-N5 -104°; C4-N5-C6-C7 -84°; N5-C6-C7-C8 -34° | 5.24 |

**Cc1conc1N[C@H]1CCN[C@H]2C[C@@H](OC(F)(F)F)[C@@H]2C1**

| conformer | shape | relative energy (kJ/mol) |
| --- | --- | --- |
| 1 | N5-C6-N7-C8 14°; C6-N7-C8-C9 67°; C13-C14-O15-C16 -171°; C14-O15-C16-F17 -177° | 0.00 |
| 2 | N5-C6-N7-C8 -16°; C6-N7-C8-C9 165°; C13-C14-O15-C16 -82°; C14-O15-C16-F17 178° | 5.30 |
| 3 | N5-C6-N7-C8 -13°; C6-N7-C8-C9 76°; C13-C14-O15-C16 173°; C14-O15-C16-F17 -68° | 5.53 |
| 4 | N5-C6-N7-C8 13°; C6-N7-C8-C9 62°; C13-C14-O15-C16 -168°; C14-O15-C16-F17 -60° | 8.14 |
| 5 | N5-C6-N7-C8 -12°; C6-N7-C8-C9 -55°; C13-C14-O15-C16 -81°; C14-O15-C16-F17 59° | 10.31 |

**Cc1conc1N[C@H]1CCN[C@@H]2C[C@H](OC(F)(F)F)[C@H]2C1**

| conformer | shape | relative energy (kJ/mol) |
| --- | --- | --- |
| 1 | N5-C6-N7-C8 14°; C6-N7-C8-C9 69°; C13-C14-O15-C16 83°; C14-O15-C16-F17 61° | 0.00 |
| 2 | N5-C6-N7-C8 -14°; C6-N7-C8-C9 70°; C13-C14-O15-C16 83°; C14-O15-C16-F17 62° | 1.26 |
| 3 | N5-C6-N7-C8 -12°; C6-N7-C8-C9 162°; C13-C14-O15-C16 169°; C14-O15-C16-F17 177° | 3.45 |
| 4 | N5-C6-N7-C8 -13°; C6-N7-C8-C9 163°; C13-C14-O15-C16 87°; C14-O15-C16-F17 -176° | 3.67 |
| 5 | N5-C6-N7-C8 17°; C6-N7-C8-C9 -68°; C13-C14-O15-C16 -177°; C14-O15-C16-F17 66° | 9.63 |